**Conformers, computed (isolated molecules, atoms numbered as in the SMILES, hydrogens last, ±0.4 kJ/mol)**

COc1cccc([S@](C)=O)c1

conformer	shape	relative energy (kJ/mol)
1	C1-O2-C3-C4 -179°; C6-C7-S8-C9 -77°	0.00
2	C1-O2-C3-C4 0°; C6-C7-S8-C9 -79°	4.00
3	C1-O2-C3-C4 179°; C6-C7-S8-C9 102°	4.02

C#CCCOc1ncc([Si](C)(C)C)cn1

conformer	shape	relative energy (kJ/mol)
1	C2-C3-C4-O5 -180°; C3-C4-O5-C6 180°; C4-O5-C6-N7 0°; C8-C9-Si10-C11 0°	0.00
2	C2-C3-C4-O5 -176°; C3-C4-O5-C6 -82°; C4-O5-C6-N7 1°; C8-C9-Si10-C11 0°	0.36
3	C2-C3-C4-O5 180°; C3-C4-O5-C6 180°; C4-O5-C6-N7 -180°; C8-C9-Si10-C11 -1°	0.38
4	C2-C3-C4-O5 -176°; C3-C4-O5-C6 -81°; C4-O5-C6-N7 180°; C8-C9-Si10-C11 36°	0.87
5	C2-C3-C4-O5 68°; C3-C4-O5-C6 -179°; C4-O5-C6-N7 -179°; C8-C9-Si10-C11 0°	3.97

C#CC/C(CC)=N/C

conformer	shape	relative energy (kJ/mol)
1	C2-C3-C4-C5 51°; C3-C4-C5-C6 -105°	0.00
2	C2-C3-C4-C5 60°; C3-C4-C5-C6 84°	1.06

19
C#CC/C(CC)=N/C conformer 1, 0.00 kJ/mol
C 1.609 -0.277 -2.846
C 1.620 -0.584 -1.681
C 1.617 -0.953 -0.266
C 0.449 -0.366 0.501
C -0.925 -0.576 -0.093
C -1.468 0.694 -0.748
N 0.733 0.245 1.580
C -0.323 0.809 2.400
H 1.610 -0.005 -3.873
H 2.537 -0.629 0.216
H 1.565 -2.043 -0.193
H -1.612 -0.920 0.681
H -0.865 -1.368 -0.840
H -1.571 1.497 -0.020
H -2.445 0.509 -1.191
H -0.795 1.034 -1.533
H -0.273 1.896 2.328
H -0.127 0.547 3.437
H -1.335 0.491 2.141

19
C#CC/C(CC)=N/C conformer 2, 1.06 kJ/mol
C -0.454 -2.543 2.373
C 0.232 -1.982 1.557
C 1.038 -1.281 0.557
C 0.204 -0.375 -0.327
C -0.555 0.728 0.368
C 0.329 1.958 0.585
N 0.250 -0.599 -1.579
C -0.512 0.258 -2.476
H -1.052 -3.048 3.090
H 1.551 -1.994 -0.085
H 1.795 -0.685 1.073
H -0.904 0.354 1.331
H -1.437 0.998 -0.210
H 1.200 1.712 1.191
H 0.686 2.358 -0.363
H -0.224 2.743 1.100
H -0.078 0.188 -3.469
H -1.541 -0.098 -2.538
H -0.529 1.308 -2.178

C#CC/C(CC)=N\C

conformer	shape	relative energy (kJ/mol)
1	C2-C3-C4-C5 93°; C3-C4-C5-C6 -174°	0.00
2	C2-C3-C4-C5 -92°; C3-C4-C5-C6 175°	0.08
3	C2-C3-C4-C5 -93°; C3-C4-C5-C6 -75°	2.95
4	C2-C3-C4-C5 -58°; C3-C4-C5-C6 110°	6.81

19
C#CC/C(CC)=N\C conformer 1, 0.00 kJ/mol
C -1.627 -2.638 -0.764
C -1.043 -1.958 0.041
C -0.331 -1.097 0.984
C 0.134 0.188 0.306
C -0.821 1.344 0.418
C -0.418 2.572 -0.374
N 1.225 0.318 -0.330
C 2.109 -0.834 -0.445
H -2.142 -3.244 -1.468
H 0.518 -1.636 1.401
H -0.997 -0.844 1.809
H -1.806 0.984 0.102
H -0.928 1.588 1.480
H -0.329 2.333 -1.432
H 0.549 2.945 -0.045
H -1.159 3.360 -0.254
H 2.652 -0.992 0.489
H 2.840 -0.635 -1.223
H 1.576 -1.753 -0.696

19
C#CC/C(CC)=N\C conformer 2, 0.08 kJ/mol
C 0.056 1.566 2.786
C 0.423 1.424 1.647
C 0.848 1.217 0.263
C 0.183 -0.018 -0.334
C 0.972 -1.291 -0.195
C 0.255 -2.532 -0.689
N -0.956 -0.027 -0.894
C -1.704 1.220 -0.972
H -0.263 1.698 3.790
H 1.930 1.091 0.238
H 0.606 2.101 -0.326
H 1.920 -1.157 -0.726
H 1.242 -1.394 0.861
H 0.879 -3.413 -0.542
H 0.015 -2.445 -1.746
H -0.682 -2.674 -0.156
H -1.212 1.936 -1.635
H -1.824 1.686 0.008
H -2.689 1.012 -1.379

19
C#CC/C(CC)=N\C conformer 3, 2.95 kJ/mol
C -1.410 2.340 -1.685
C -1.029 1.710 -0.731
C -0.550 0.919 0.401
C 0.275 -0.271 -0.078
C -0.473 -1.560 -0.266
C -0.811 -2.226 1.067
N 1.522 -0.234 -0.321
C 2.230 1.027 -0.143
H -1.747 2.900 -2.522
H -1.406 0.561 0.972
H 0.042 1.552 1.062
H -1.392 -1.356 -0.821
H 0.148 -2.219 -0.868
H -1.364 -3.150 0.905
H -1.423 -1.583 1.698
H 0.101 -2.466 1.612
H 2.336 1.266 0.918
H 1.724 1.860 -0.635
H 3.226 0.930 -0.564

19
C#CC/C(CC)=N\C conformer 4, 6.81 kJ/mol
C -2.024 -2.158 -0.388
C -0.880 -1.778 -0.402
C 0.499 -1.293 -0.406
C 0.575 0.206 -0.152
C -0.180 1.085 -1.119
C -1.397 1.727 -0.457
N 1.218 0.766 0.789
C 1.924 -0.037 1.776
H -3.029 -2.499 -0.375
H 0.934 -1.483 -1.390
H 1.085 -1.850 0.319
H 0.500 1.861 -1.469
H -0.494 0.499 -1.984
H -1.933 2.359 -1.163
H -1.080 2.335 0.386
H -2.082 0.963 -0.093
H 2.842 -0.453 1.355
H 1.320 -0.857 2.167
H 2.202 0.605 2.607

CC(=O)[C@H]1CCC[C@@H](C(N)=O)C1

conformer	shape	relative energy (kJ/mol)
1	C1-C2-C4-C5 55°; C7-C8-C9-N10 -142°; C8-C9-N10-H24 -8°; C2 on C4 equatorial; C9 on C8 equatorial	0.00
2	C1-C2-C4-C5 80°; C7-C8-C9-N10 -136°; C8-C9-N10-H24 -5°; C2 on C4 equatorial; C9 on C8 equatorial	0.31
3	C1-C2-C4-C5 -43°; C7-C8-C9-N10 -119°; C8-C9-N10-H24 -4°; C2 on C4 equatorial; C9 on C8 equatorial	0.38
4	C1-C2-C4-C5 -45°; C7-C8-C9-N10 63°; C8-C9-N10-H24 -175°; C2 on C4 equatorial; C9 on C8 equatorial	9.75